## Conformers of O=C(Oc1ccon1)[C@H]1CC[C@@H]2CCSC[C@H]2C1, computed (gas phase, atoms numbered as in the SMILES, hydrogens last, machine-learned potential, ±0.1 kcal/mol)

{"conformer": "1", "shape": "O1-C2-O3-C4 -2°; C2-O3-C4-C5 33°; O1-C2-C9-C10 -16°; C2 on C9 equatorial; C13 on C12 equatorial; C16 on C17 equatorial; C11 on C12 equatorial; C18 on C17 equatorial", "relative_energy_kcal_per_mol": 0.00}
{"conformer": "2", "shape": "O1-C2-O3-C4 2°; C2-O3-C4-C5 -20°; O1-C2-C9-C10 -103°; C2 on C9 equatorial; C13 on C12 equatorial; C16 on C17 equatorial; C11 on C12 equatorial; C18 on C17 equatorial", "relative_energy_kcal_per_mol": 0.01}
{"conformer": "3", "shape": "O1-C2-O3-C4 2°; C2-O3-C4-C5 33°; O1-C2-C9-C10 -105°; C2 on C9 equatorial; C13 on C12 equatorial; C16 on C17 equatorial; C11 on C12 equatorial; C18 on C17 equatorial", "relative_energy_kcal_per_mol": 0.05}
{"conformer": "4", "shape": "O1-C2-O3-C4 -1°; C2-O3-C4-C5 -1°; O1-C2-C9-C10 -21°; C2 on C9 equatorial; C13 on C12 equatorial; C16 on C17 equatorial; C11 on C12 equatorial; C18 on C17 equatorial", "relative_energy_kcal_per_mol": 0.12}
{"conformer": "5", "shape": "O1-C2-O3-C4 0°; C2-O3-C4-C5 -20°; O1-C2-C9-C10 119°; C2 on C9 equatorial; C13 on C12 equatorial; C16 on C17 equatorial; C11 on C12 equatorial; C18 on C17 equatorial", "relative_energy_kcal_per_mol": 0.53}